Calculated isomers of C13H17Br (gas phase, 298.15 K, from a machine-learned potential, ±3 kJ/mol)

{"isomer": "CC(C)(C)c1cccc(/C=C/CBr)c1", "relative_enthalpy_kj_per_mol": 0}
{"isomer": "CC(C)(C)C/C=C/c1cccc(Br)c1", "relative_enthalpy_kj_per_mol": 1}
{"isomer": "C=CC[C@@H](Br)CCc1ccc(C)cc1", "relative_enthalpy_kj_per_mol": 9}
{"isomer": "C=CCC[C@@H](Br)CCc1ccccc1", "relative_enthalpy_kj_per_mol": 17}
{"isomer": "Br[C@@H](CCc1ccccc1)C1CCC1", "relative_enthalpy_kj_per_mol": 29}